**Computed tautomeric equilibria (isolated molecules, 298.15 K, from a machine-learned potential, ±1.5 kJ/mol)**

tautomer A: tautomer B, ΔH (A to B) (kJ/mol), ΔG (A to B) (kJ/mol), B at equilibrium (%)
C=CCN(C)C(O)=CO: C=CCN(C)C(=O)CO, -108.8, -110.3, >99
C=CCN(C)C(O)C=O: C=CCN(C)C(=O)CO, -79.8, -79.7, >99
NCOC(=O)C(O)=CO: NCOC(=O)C(O)C=O, 3.3, -0.4, 54
NCOC(=O)C(=O)CO: NCOC(=O)C(O)C=O, 2.2, 0.1, 49
NCOC(O)=C(O)C=O: NCOC(=O)C(O)C=O, -40.5, -42.6, >99
NCOC(O)C(=O)C=O: NCOC(=O)C(O)C=O, -74.6, -75.3, >99
OB(O)C1CNN=N1: OB(O)C1CN=NN1, -21.9, -20.6, >99
OC1OCC=C1S: O=C1OCCC1S, -93.9, -91.5, >99
OC1OCCC1=S: O=C1OCCC1S, -101.9, -100.9, >99
OC1=C(S)CCO1: O=C1OCCC1S, -82.9, -82.0, >99
C=NC(O)=CP(C)C: C=NC(=O)CP(C)C, -42.5, -43.1, >99
CCCC(O)=CO: CCCC(=O)CO, -42.6, -41.8, >99
CCC=C(O)CO: CCCC(=O)CO, -50.3, -49.6, >99
CCCC(O)C=O: CCCC(=O)CO, -17.4, -17.6, >99